Computed conformers (isolated molecules, atoms numbered as in the SMILES, hydrogens last, machine-learned potential, ±0.1 kcal/mol)

COc1ccc(CC(=O)NO)cc1:

conformer: shape | energy above the lowest (kcal/mol)
- 1: C1-O2-C3-C4 0°; C5-C6-C7-C8 -95°; C6-C7-C8-O9 -171°; C7-C8-N10-O11 -173°; C8-N10-O11-H22 -5°; hydrogen bond O11-H···O9 1.94 Å | 0.00
- 2: C1-O2-C3-C4 180°; C5-C6-C7-C8 -119°; C6-C7-C8-O9 -79°; C7-C8-N10-O11 -169°; C8-N10-O11-H22 -5°; hydrogen bond O11-H···O9 1.95 Å | 1.23
- 3: C1-O2-C3-C4 -1°; C5-C6-C7-C8 -116°; C6-C7-C8-O9 -93°; C7-C8-N10-O11 -168°; C8-N10-O11-H22 -5°; hydrogen bond O11-H···O9 1.95 Å | 1.25
- 4: C1-O2-C3-C4 -179°; C5-C6-C7-C8 103°; C6-C7-C8-O9 68°; C7-C8-N10-O11 -173°; C8-N10-O11-H22 -5°; hydrogen bond O11-H···O9 1.95 Å | 1.71

CC#CCC(=O)N(C)C[Si](C)(C)C:

- 1: C3-C4-C5-O6 109°; C4-C5-N7-C8 -7°; C5-N7-C9-Si10 -90°; N7-C9-Si10-C11 177° | 0.00
- 2: C3-C4-C5-O6 108°; C4-C5-N7-C8 -7°; C5-N7-C9-Si10 -91°; N7-C9-Si10-C11 -63° | 0.00
- 3: C3-C4-C5-O6 109°; C4-C5-N7-C8 8°; C5-N7-C9-Si10 -87°; N7-C9-Si10-C11 30° | 0.03
- 4: C3-C4-C5-O6 113°; C4-C5-N7-C8 -2°; C5-N7-C9-Si10 -86°; N7-C9-Si10-C11 50° | 0.09
- 5: C3-C4-C5-O6 -113°; C4-C5-N7-C8 -6°; C5-N7-C9-Si10 -92°; N7-C9-Si10-C11 -179° | 0.49